Calculated effects of one substituent (gas phase, 298.15 K, ±0.5 kcal/mol)

Bond dissociation enthalpy

substituent: molecule, product, bond dissociation enthalpy (kcal/mol)
dimethylamino: CCc1cccc(N(C)C)c1, CCc1[c]c(N(C)C)ccc1 + [H], 111.1
tert-butyl: CCc1cccc(C(C)(C)C)c1, CCc1[c]c(C(C)(C)C)ccc1 + [H], 111.1
hydroxy: CCc1cccc(O)c1, CCc1[c]c(O)ccc1 + [H], 113.2
acetoxy: CCc1cccc(OC(C)=O)c1, CCc1[c]c(OC(C)=O)ccc1 + [H], 113.4
nitro: CCc1cccc([N+](=O)[O-])c1, CCc1[c]c([N+](=O)[O-])ccc1 + [H], 115.3

hydroxy: OCOCS, OCO[CH]S + [H], 94.7
ethynyl: C#CCOCS, C#CCO[CH]S + [H], 95.1
methoxy: COCOCS, COCO[CH]S + [H], 95.1
mercapto: SCOCS, S[CH]OCS + [H], 95.8
nitro: O=[N+]([O-])COCS, O=[N+]([O-])CO[CH]S + [H], 96.9

Loss of water

substituent: molecule, product, reaction enthalpy (kcal/mol)
dimethylamino: CN(C)CC(O)(C#N)c1cccs1, CN(C)C=C(C#N)c1cccs1 + O, 1.1
4-fluorophenyl: N#CC(O)(Cc1ccc(F)cc1)c1cccs1, N#CC(=Cc1ccc(F)cc1)c1cccs1 + O, 2.9
cyclobutyl: N#CC(O)(CC1CCC1)c1cccs1, N#CC(=CC1CCC1)c1cccs1 + O, 3.1
chloro: N#CC(O)(CCl)c1cccs1, N#CC(=CCl)c1cccs1 + O, 5.7
H: CC(O)(C#N)c1cccs1, C=C(C#N)c1cccs1 + O, 6.3